Torsional energies (computed, isolated molecules, the rest relaxed at each angle, atoms numbered as in the SMILES, hydrogens last, ±0.1 kcal/mol)

**O=c1ccoc(Cc2ccccc2)c1**

O5-C6-C7-C8 angle (degrees)  torsional energy (kcal/mol)
0                            3.1
30                           1.8
60                           0.3
90                           1.0
120                          1.9
150                          0.9
180                          0.0
210                          0.9
240                          1.9
270                          1.0
300                          0.3
330                          1.8

**N#Cc1ccc(C2=CC(=O)OC2=O)cc1**

C5-C6-C7-C8 angle (degrees)  torsional energy (kcal/mol)
0                            0.1
30                           0.2
60                           2.1
90                           3.9
120                          2.1
150                          0.1
180                          0.1
210                          0.1
240                          2.1
270                          3.9
300                          2.1
330                          0.2

**Nc1ccc([C@@H]2CCOC2=O)cc1**

C4-C5-C6-C7 angle (degrees)  torsional energy (kcal/mol)
0                            0.7
30                           1.1
60                           0.3
90                           0.3
120                          1.0
150                          0.9
180                          0.5
210                          0.8
240                          0.1
270                          0.1
300                          0.9
330                          0.9